Calculated enthalpies of isomers (isolated molecules, 298.15 K, from a machine-learned potential, ±0.008 eV):

C12H14O2S:

| isomer | ΔH relative to the lowest isomer listed (eV) |
| --- | --- |
| C=CO[C@H](/C=C/CC(C)=O)c1cccs1 | 0.000 |
| C=CO[C@H](/C=C\CC(C)=O)c1cccs1 | 0.031 |

C6H8BrN:

| isomer | ΔH relative to the lowest isomer listed (eV) |
| --- | --- |
| C#CC/C(CBr)=N\C | 0.000 |
| C#CC/C(CBr)=N/C | 0.006 |

C6H12O2Si:

| isomer | ΔH relative to the lowest isomer listed (eV) |
| --- | --- |
| C#CCC[C@H](O)[C@H](O)[SiH3] | 0.008 |
| C#CCC[C@H](O)[C@@H](O)[SiH3] | 0.000 |